# Molecules in contact (computed, isolated molecules, best geometry found, against the relaxed molecules far apart, machine-learned potential, ±0.004 eV)

pair: energy gained on contact (eV) | closest contact
- N#C[C@@H](N)CF with bromomethane (CBr): 0.176 | N···H 2.58 Å
- ethylene oxide (C1CO1) with toluene (Cc1ccccc1): 0.184 | O···H 2.61 Å
- phenol (Oc1ccccc1) with bromine (BrBr): 0.186 | C···Br 3.04 Å
- CS[C@@H](O)S with thiophene (c1ccsc1): 0.241 | H···C 2.44 Å
- C[C@@H](N)CC#N with aniline (Nc1ccccc1): 0.262 | N···H 2.45 Å
- CC(=O)[C@@H](C)N with hydrogen fluoride (F): 0.605 | N···H 1.65 Å